**Proton affinities (computed, gas phase, 298.15 K, ±2 kJ/mol)**

CCOc1cccc(Br)c1

{"ion_formed": "CC[OH+]c1cccc(Br)c1", "atom": "O", "proton_affinity_kj_per_mol": 784}

CC(=O)CCO[SiH2]CCO

{"ion_formed": "CC(=[OH+])CCO[SiH2]CCO", "atom": "O", "proton_affinity_kj_per_mol": 905}
{"ion_formed": "CC(=O)CCO[SiH2]CC[OH2+]", "atom": "O", "proton_affinity_kj_per_mol": 901}
{"ion_formed": "CC(=O)CC[OH+][SiH2]CCO", "atom": "O", "proton_affinity_kj_per_mol": 899}

N#Cc1nc(S)cs1

{"ion_formed": "N#Cc1[nH+]c(S)cs1", "atom": "N", "proton_affinity_kj_per_mol": 839}
{"ion_formed": "[NH+]#Cc1nc(S)cs1", "atom": "N", "proton_affinity_kj_per_mol": 781}
{"ion_formed": "N#Cc1nc([SH2+])cs1", "atom": "S", "proton_affinity_kj_per_mol": 737}

CSC(N)C(=O)OCN(C)C

{"ion_formed": "CSC(N)C(=O)OC[NH+](C)C", "atom": "N", "proton_affinity_kj_per_mol": 942}
{"ion_formed": "C[SH+]C(N)C(=O)OCN(C)C", "atom": "S", "proton_affinity_kj_per_mol": 861}

Fc1ccc(C2C=CCCC2OC(F)(F)F)cc1

{"ion_formed": "Fc1ccc(C2C=CCCC2[OH+]C(F)(F)F)cc1", "atom": "O", "proton_affinity_kj_per_mol": 753}

O=Cc1ccccc1F

{"ion_formed": "[OH+]=Cc1ccccc1F", "atom": "O", "proton_affinity_kj_per_mol": 832}

CC=C=CC(N)=O

{"ion_formed": "CC=C=CC(N)=[OH+]", "atom": "O", "proton_affinity_kj_per_mol": 901}

O=C(CCl)Oc1ccccc1

{"ion_formed": "[OH+]=C(CCl)Oc1ccccc1", "atom": "O", "proton_affinity_kj_per_mol": 821}
{"ion_formed": "O=C(CCl)[OH+]c1ccccc1", "atom": "O", "proton_affinity_kj_per_mol": 743}

Cc1coc(F)n1

{"ion_formed": "Cc1coc(F)[nH+]1", "atom": "N", "proton_affinity_kj_per_mol": 858}

C=CC(O)C=CC=O

{"ion_formed": "C=CC(O)C=CC=[OH+]", "atom": "O", "proton_affinity_kj_per_mol": 857}

c1cc(C2CC2)[nH]n1

{"ion_formed": "c1cc(C2CC2)[nH][nH+]1", "atom": "N", "proton_affinity_kj_per_mol": 927}